## Conformers, computed (isolated molecules, atoms numbered as in the SMILES, hydrogens last, ±0.4 kJ/mol)

### NCc1cnc(N)nc1

conformer: shape | relative energy (kJ/mol)
1: H10-N1-C2-C3 64°; N1-C2-C3-C4 52°; N5-C6-N7-H15 -18° | 0.0
2: H10-N1-C2-C3 -58°; N1-C2-C3-C4 90°; N5-C6-N7-H15 164° | 0.9

### Cc1coc(C(N)=O)n1

1: O4-C5-C6-N7 180°; C5-C6-N7-H14 179° | 0.0
2: O4-C5-C6-N7 -1°; C5-C6-N7-H14 1° | 13.8

### COc1cccc(C(=O)C[N+](=O)[O-])c1

1: C1-O2-C3-C4 -179°; C6-C7-C8-O9 179°; C7-C8-C10-N11 179°; C8-C10-N11-O12 89° | 0.0
2: C1-O2-C3-C4 -179°; C6-C7-C8-O9 -167°; C7-C8-C10-N11 58°; C8-C10-N11-O12 -137° | 1.3
3: C1-O2-C3-C4 177°; C6-C7-C8-O9 13°; C7-C8-C10-N11 55°; C8-C10-N11-O12 50° | 2.6
4: C1-O2-C3-C4 1°; C6-C7-C8-O9 1°; C7-C8-C10-N11 -179°; C8-C10-N11-O12 89° | 3.6
5: C1-O2-C3-C4 -179°; C6-C7-C8-O9 172°; C7-C8-C10-N11 94°; C8-C10-N11-O12 108° | 7.6